## Calculated enthalpies of homolysis of CC(=O)ON1CCC(F)CC1 (isolated molecules, 298.15 K, from a machine-learned potential, ±0.02 eV)

{"bond": "C-F", "radicals_formed": "CC(=O)ON1CC[CH]CC1 + fluorine atom ([F])", "enthalpy_of_homolysis_ev": 4.973}
{"bond": "C-H", "radicals_formed": "CC(=O)ON1C[CH]C(F)CC1 + hydrogen atom ([H])", "enthalpy_of_homolysis_ev": 4.413}
{"bond": "C-H", "radicals_formed": "CC(=O)ON1CC[C](F)CC1 + hydrogen atom ([H])", "enthalpy_of_homolysis_ev": 4.306}
{"bond": "C-H", "radicals_formed": "[CH2]C(=O)ON1CCC(F)CC1 + hydrogen atom ([H])", "enthalpy_of_homolysis_ev": 4.237}
{"bond": "C-H", "radicals_formed": "CC(=O)ON1[CH]CC(F)CC1 + hydrogen atom ([H])", "enthalpy_of_homolysis_ev": 4.128}
{"bond": "C-C", "radicals_formed": "methyl radical ([CH3]) + O=[C]ON1CCC(F)CC1", "enthalpy_of_homolysis_ev": 3.969}
{"bond": "C-O", "radicals_formed": "acetyl radical (C[C]=O) + [O]N1CCC(F)CC1", "enthalpy_of_homolysis_ev": 2.857}
{"bond": "N-O", "radicals_formed": "CC([O])=O + FC1CC[N]CC1", "enthalpy_of_homolysis_ev": 2.355}